Calculated geometry and vibrations of Cc1ccc(-c2ccccc2)s1, C11H10S (gas phase, Å, at the energy minimum)

Frequencies (harmonic, cm-1): 45, 78, 94, 110, 193, 272, 300, 315, 392, 409, 480, 540, 573, 589, 626, 680, 699, 706, 755, 769, 814, 855, 886, 928, 964, 987, 1001, 1004, 1018, 1052, 1063, 1072, 1101, 1173, 1195, 1202, 1237, 1290, 1312, 1354, 1368, 1419, 1480, 1489, 1501, 1513, 1548, 1597, 1625, 1651, 3042, 3108, 3130, 3176, 3181, 3191, 3198, 3203, 3209, 3218
Zero-point energy: 460 kJ/mol
Entropy at 298.15 K (vibrations below 60 cm^-1 counted as 60): 426.0 J/(mol K)
Rotational constants (GHz): 2.670, 0.450, 0.393

22
C11H10S
C -1.32 -0.69 4.01
C -0.57 -0.57 2.72
C 0.72 -0.93 2.46
C 1.11 -0.69 1.12
C 0.11 -0.15 0.35
C 0.15 0.24 -1.06
C -0.66 1.27 -1.55
C -0.60 1.64 -2.89
C 0.26 0.98 -3.76
C 1.07 -0.04 -3.28
C 1.01 -0.42 -1.95
S -1.32 0.06 1.30
H -2.14 -1.41 3.93
H -1.75 0.27 4.31
H -0.65 -1.02 4.79
H 1.38 -1.34 3.22
H 2.10 -0.89 0.73
H -1.32 1.79 -0.87
H -1.23 2.44 -3.25
H 0.31 1.27 -4.80
H 1.74 -0.56 -3.95
H 1.62 -1.24 -1.59